Computed conformers (isolated molecules, atoms numbered as in the SMILES, hydrogens last, ±0.4 kJ/mol)

CS[C@@H]1CC[C@@H](C)[C@@H](CO[C@]2(NCS)CSC[C@H]2Cl)OC1

conformer: shape | ΔE (kJ/mol)
1: C1-S2-C3-C4 -76°; C6-C8-C9-O10 -54°; C8-C9-O10-C11 -171°; C9-O10-C11-N12 65°; O10-C11-N12-C13 57° | 0.00
2: C1-S2-C3-C4 -67°; C6-C8-C9-O10 61°; C8-C9-O10-C11 176°; C9-O10-C11-N12 83°; O10-C11-N12-C13 44° | 1.64
3: C1-S2-C3-C4 -56°; C6-C8-C9-O10 -50°; C8-C9-O10-C11 -109°; C9-O10-C11-N12 175°; O10-C11-N12-C13 -50° | 3.97
4: C1-S2-C3-C4 -158°; C6-C8-C9-O10 52°; C8-C9-O10-C11 126°; C9-O10-C11-N12 48°; O10-C11-N12-C13 -118° | 5.85
5: C1-S2-C3-C4 55°; C6-C8-C9-O10 -161°; C8-C9-O10-C11 -160°; C9-O10-C11-N12 69°; O10-C11-N12-C13 33° | 6.97

CS[C@@H]1CC[C@@H](C=O)[C@@H]2[C@H](C)SCN[C@@]2(B(O)O)C1

1: C1-S2-C3-C4 66°; C5-C6-C7-O8 -124°; N14-C15-B16-O17 19°; C15-B16-O17-H38 -2°; C15-B16-O18-H39 -173°; C6 on C9 equatorial; C11 on C10 axial; B16 on C15 axial; C19 on C15 equatorial; hydrogen bond O17-H···N14 2.17 Å | 0.00
2: C1-S2-C3-C4 -169°; C5-C6-C7-O8 110°; N14-C15-B16-O17 -157°; C15-B16-O17-H38 -175°; C15-B16-O18-H39 -10°; hydrogen bond O18-H···N14 2.15 Å | 11.35
3: C1-S2-C3-C4 -66°; C5-C6-C7-O8 -127°; N14-C15-B16-O17 -180°; C15-B16-O17-H38 -178°; C15-B16-O18-H39 174°; C6 on C9 equatorial; C11 on C10 axial; B16 on C15 axial; C19 on C15 equatorial | 25.11
4: C1-S2-C3-C4 67°; C5-C6-C7-O8 -126°; N14-C15-B16-O17 6°; C15-B16-O17-H38 174°; C15-B16-O18-H39 -179°; C6 on C9 equatorial; C11 on C10 axial; B16 on C15 axial; C19 on C15 equatorial | 28.15
5: C1-S2-C3-C4 -66°; C5-C6-C7-O8 63°; N14-C15-B16-O17 -177°; C15-B16-O17-H38 -176°; C15-B16-O18-H39 174°; C6 on C9 equatorial; C11 on C10 axial; B16 on C15 axial; C19 on C15 equatorial | 28.51

CS[C@@H]1CC[C@@H](C=O)[C@@H]2[C@H](C)SCN[C@]2(B(O)O)C1

1: C1-S2-C3-C4 -156°; C5-C6-C7-O8 94°; N14-C15-B16-O17 -27°; C15-B16-O17-H38 -174°; C15-B16-O18-H39 -7°; C6 on C9 axial; C11 on C10 equatorial; B16 on C15 axial; C19 on C15 equatorial | 0.00
2: C1-S2-C3-C4 -86°; C5-C6-C7-O8 130°; N14-C15-B16-O17 160°; C15-B16-O17-H38 173°; C15-B16-O18-H39 -174°; C6 on C9 axial; C11 on C10 equatorial; B16 on C15 axial; C19 on C15 equatorial | 8.70
3: C1-S2-C3-C4 -168°; C5-C6-C7-O8 7°; N14-C15-B16-O17 157°; C15-B16-O17-H38 175°; C15-B16-O18-H39 -174°; C6 on C9 axial; C11 on C10 equatorial; B16 on C15 axial; C19 on C15 equatorial | 10.41
4: C1-S2-C3-C4 65°; C5-C6-C7-O8 7°; N14-C15-B16-O17 -27°; C15-B16-O17-H38 -173°; C15-B16-O18-H39 173°; C6 on C9 axial; C11 on C10 equatorial; B16 on C15 axial; C19 on C15 equatorial | 12.03
5: C1-S2-C3-C4 64°; C5-C6-C7-O8 -121°; N14-C15-B16-O17 159°; C15-B16-O17-H38 173°; C15-B16-O18-H39 -173°; C6 on C9 axial; C11 on C10 equatorial; B16 on C15 axial; C19 on C15 equatorial | 23.47

CS[C@@H]1CC[C@@H](C=O)[C@H]2[C@@H](C)SCN[C@@]2(B(O)O)C1

1: C1-S2-C3-C4 73°; C5-C6-C7-O8 -87°; N14-C15-B16-O17 26°; C15-B16-O17-H38 174°; C15-B16-O18-H39 6°; C6 on C9 axial; C11 on C10 equatorial; B16 on C15 axial; C19 on C15 equatorial | 0.00
2: C1-S2-C3-C4 -160°; C5-C6-C7-O8 -86°; N14-C15-B16-O17 -157°; C15-B16-O17-H38 -174°; C15-B16-O18-H39 175°; C6 on C9 axial; C11 on C10 equatorial; B16 on C15 axial; C19 on C15 equatorial | 3.43
3: C1-S2-C3-C4 -63°; C5-C6-C7-O8 -12°; N14-C15-B16-O17 30°; C15-B16-O17-H38 173°; C15-B16-O18-H39 -173°; C6 on C9 axial; C11 on C10 equatorial; B16 on C15 axial; C19 on C15 equatorial | 5.81
4: C1-S2-C3-C4 -161°; C5-C6-C7-O8 -14°; N14-C15-B16-O17 31°; C15-B16-O17-H38 173°; C15-B16-O18-H39 -173°; C6 on C9 axial; C11 on C10 equatorial; B16 on C15 axial; C19 on C15 equatorial | 6.45
5: C1-S2-C3-C4 72°; C5-C6-C7-O8 -88°; N14-C15-B16-O17 -159°; C15-B16-O17-H38 -174°; C15-B16-O18-H39 174°; C6 on C9 axial; C11 on C10 equatorial; B16 on C15 axial; C19 on C15 equatorial | 6.47

CS[C@@H]1CC[C@H](C=O)S1

1: C1-S2-C3-C4 59°; C5-C6-C7-O8 2° | 0.00
2: C1-S2-C3-C4 177°; C5-C6-C7-O8 125° | 0.28
3: C1-S2-C3-C4 -74°; C5-C6-C7-O8 124° | 3.03
4: C1-S2-C3-C4 -178°; C5-C6-C7-O8 8° | 4.13
5: C1-S2-C3-C4 -72°; C5-C6-C7-O8 7° | 7.53

19
CS[C@@H]1CC[C@H](C=O)S1 conformer 1, 0.00 kJ/mol
C 2.26 -0.73 1.13
S 1.90 0.98 1.57
C 0.39 1.27 0.63
C -0.79 0.36 0.94
C -1.75 0.44 -0.24
C -0.90 0.26 -1.49
C -0.50 -1.17 -1.75
O -0.84 -2.11 -1.07
S 0.65 1.19 -1.19
H 1.57 -1.43 1.59
H 2.23 -0.84 0.04
H 3.27 -0.93 1.48
H 0.14 2.31 0.87
H -1.25 0.66 1.88
H -0.44 -0.67 1.06
H -2.51 -0.34 -0.18
H -2.23 1.41 -0.27
H -1.36 0.67 -2.38
H 0.16 -1.32 -2.62

19
CS[C@@H]1CC[C@H](C=O)S1 conformer 2, 0.28 kJ/mol
C -1.95 1.97 -1.22
S -1.07 1.67 0.31
C -1.14 -0.14 0.35
C -0.37 -0.65 1.56
C 1.11 -0.60 1.17
C 1.25 -1.22 -0.23
C 2.31 -0.52 -1.03
O 3.24 -1.08 -1.55
S -0.36 -0.96 -1.07
H -1.43 1.50 -2.05
H -1.98 3.04 -1.37
H -2.97 1.59 -1.16
H -2.18 -0.45 0.36
H -0.67 -1.68 1.76
H -0.58 -0.05 2.44
H 1.74 -1.14 1.88
H 1.44 0.44 1.15
H 1.46 -2.28 -0.20
H 2.17 0.57 -1.12

19
CS[C@@H]1CC[C@H](C=O)S1 conformer 3, 3.03 kJ/mol
C 1.22 2.42 -1.60
S -0.16 1.95 -0.54
C 0.68 0.75 0.52
C 0.97 -0.59 -0.16
C -0.34 -1.35 -0.18
C -0.91 -1.29 1.24
C -2.42 -1.37 1.22
O -3.06 -2.20 1.82
S -0.42 0.34 1.90
H 2.04 2.83 -1.01
H 0.85 3.20 -2.27
H 1.57 1.59 -2.20
H 1.58 1.21 0.92
H 1.72 -1.12 0.42
H 1.37 -0.44 -1.17
H -0.22 -2.39 -0.50
H -1.03 -0.86 -0.87
H -0.52 -2.08 1.88
H -2.90 -0.59 0.60

19
CS[C@@H]1CC[C@H](C=O)S1 conformer 4, 4.13 kJ/mol
C 0.78 -2.85 -1.48
S 1.60 -1.56 -0.53
C 0.42 -0.23 -0.78
C 0.92 1.04 -0.10
C -0.30 1.92 0.18
C -1.33 1.01 0.82
C -1.06 0.72 2.28
O -0.20 1.26 2.93
S -1.26 -0.57 -0.10
H 1.44 -3.72 -1.46
H 0.64 -2.54 -2.52
H -0.17 -3.11 -1.04
H 0.29 -0.08 -1.86
H 1.65 1.54 -0.73
H 1.40 0.78 0.84
H -0.05 2.74 0.85
H -0.70 2.33 -0.75
H -2.35 1.39 0.73
H -1.71 -0.06 2.72

CS[C@@H]1CC[C@@H](CCO)CC[C@@H]2[C@H]1CCN[C@H]2C

1: C1-S2-C3-C4 -74°; C5-C6-C7-C8 -179°; C6-C7-C8-O9 54°; C7-C8-O9-H32 62° | 0.00
2: C1-S2-C3-C4 60°; C5-C6-C7-C8 -76°; C6-C7-C8-O9 176°; C7-C8-O9-H32 59° | 4.72
3: C1-S2-C3-C4 60°; C5-C6-C7-C8 -178°; C6-C7-C8-O9 171°; C7-C8-O9-H32 176° | 4.94
4: C1-S2-C3-C4 -129°; C5-C6-C7-C8 -178°; C6-C7-C8-O9 56°; C7-C8-O9-H32 178° | 6.41
5: C1-S2-C3-C4 -74°; C5-C6-C7-C8 -175°; C6-C7-C8-O9 -81°; C7-C8-O9-H32 -177° | 6.59